Computed isomers (isolated molecules, 298.15 K, from a machine-learned potential, ±1.2 kJ/mol)

C18H24N2S

isomer	relative enthalpy (kJ/mol)
CC(C)(C)/C(CC(C)(C)c1cscn1)=N\c1ccccc1	1
CC(C)(C)/C(CC(C)(C)c1cscn1)=N/c1ccccc1	0

C14H14

isomer	relative enthalpy (kJ/mol)
C#Cc1cccc(/C=C\CC2CC2)c1	8
C#Cc1cccc(/C=C/CC2CC2)c1	0